Computed conformers (gas phase, atoms numbered as in the SMILES, hydrogens last, machine-learned potential, ±0.1 kcal/mol)

**C[C@@H]1C[C@@]2(N)CS[C@@H](CN)[C@@H]12**

| conformer | shape | relative energy (kcal/mol) |
| --- | --- | --- |
| 1 | C3-C4-N5-H18 -50°; S7-C8-C9-N10 -177°; C8-C9-N10-H25 169° | 0.00 |
| 2 | C3-C4-N5-H18 -169°; S7-C8-C9-N10 -177°; C8-C9-N10-H25 59° | 0.05 |
| 3 | C3-C4-N5-H18 -41°; S7-C8-C9-N10 -60°; C8-C9-N10-H25 63° | 0.39 |
| 4 | C3-C4-N5-H18 75°; S7-C8-C9-N10 -177°; C8-C9-N10-H25 171° | 0.69 |
| 5 | C3-C4-N5-H18 76°; S7-C8-C9-N10 -67°; C8-C9-N10-H25 62° | 0.76 |

**C[C@@H]1C[C@@]2(N)CS[C@@H](CN)[C@H]12**

| conformer | shape | relative energy (kcal/mol) |
| --- | --- | --- |
| 1 | C3-C4-N5-H18 65°; S7-C8-C9-N10 63°; C8-C9-N10-H25 -65° | 0.00 |
| 2 | C3-C4-N5-H18 -178°; S7-C8-C9-N10 -60°; C8-C9-N10-H25 62° | 0.17 |
| 3 | C3-C4-N5-H18 65°; S7-C8-C9-N10 63°; C8-C9-N10-H25 65° | 0.17 |
| 4 | C3-C4-N5-H18 -177°; S7-C8-C9-N10 -180°; C8-C9-N10-H25 -57° | 0.20 |
| 5 | C3-C4-N5-H18 66°; S7-C8-C9-N10 -64°; C8-C9-N10-H25 -174° | 0.37 |

**C[C@@H]1C[C@]2(N)CS[C@@H](CN)[C@H]12**

| conformer | shape | relative energy (kcal/mol) |
| --- | --- | --- |
| 1 | C3-C4-N5-H18 170°; S7-C8-C9-N10 61°; C8-C9-N10-H25 -74° | 0.00 |
| 2 | C3-C4-N5-H18 48°; S7-C8-C9-N10 -62°; C8-C9-N10-H25 -179° | 0.91 |
| 3 | C3-C4-N5-H18 46°; S7-C8-C9-N10 -172°; C8-C9-N10-H25 59° | 1.88 |
| 4 | C3-C4-N5-H18 176°; S7-C8-C9-N10 -171°; C8-C9-N10-H25 -74° | 2.03 |
| 5 | C3-C4-N5-H18 58°; S7-C8-C9-N10 -58°; C8-C9-N10-H25 63° | 2.91 |

**C[C@@H]1C[C@@]2(N)O[C@H](C(C)(C)C)C[C@@H]12**

| conformer | shape | relative energy (kcal/mol) |
| --- | --- | --- |
| 1 | C3-C4-N5-H20 -176°; O6-C7-C8-C9 -178° | 0.00 |
| 2 | C3-C4-N5-H20 67°; O6-C7-C8-C9 175° | 2.84 |
| 3 | C3-C4-N5-H20 -25°; O6-C7-C8-C9 61° | 3.26 |

**C[C@@H]1C[C@@]2(/N=C/c3nnco3)NCC[C@]12CN(C)C**

| conformer | shape | relative energy (kcal/mol) |
| --- | --- | --- |
| 1 | C3-C4-N5-C6 126°; N5-C6-C7-N8 -179°; C14-C15-C16-N17 -103°; C15-C16-N17-C18 59° | 0.00 |
| 2 | C3-C4-N5-C6 63°; N5-C6-C7-N8 -179°; C14-C15-C16-N17 -55°; C15-C16-N17-C18 175° | 1.17 |
| 3 | C3-C4-N5-C6 125°; N5-C6-C7-N8 -179°; C14-C15-C16-N17 167°; C15-C16-N17-C18 -96° | 3.01 |
| 4 | C3-C4-N5-C6 61°; N5-C6-C7-N8 4°; C14-C15-C16-N17 -55°; C15-C16-N17-C18 -62° | 3.83 |

**C[C@@H]1C[C@@]2(NC(=O)Nc3ccnc4ncccc34)N[C@H]2CN1CN**

| conformer | shape | relative energy (kcal/mol) |
| --- | --- | --- |
| 1 | C3-C4-N5-C6 -71°; C4-N5-C6-O7 166°; N5-C6-N8-C9 -175°; C6-N8-C9-C10 10°; C21-N22-C23-N24 65° | 0.00 |
| 2 | C3-C4-N5-C6 -70°; C4-N5-C6-O7 167°; N5-C6-N8-C9 -178°; C6-N8-C9-C10 24°; C21-N22-C23-N24 -61° | 1.11 |
| 3 | C3-C4-N5-C6 -77°; C4-N5-C6-O7 7°; N5-C6-N8-C9 -179°; C6-N8-C9-C10 -10°; C21-N22-C23-N24 73° | 2.12 |
| 4 | C3-C4-N5-C6 170°; C4-N5-C6-O7 166°; N5-C6-N8-C9 -166°; C6-N8-C9-C10 124°; C21-N22-C23-N24 70°; hydrogen bond N8-H···N19 1.89 Å; hydrogen bond N19-H···N24 2.03 Å | 4.57 |
| 5 | C3-C4-N5-C6 -96°; C4-N5-C6-O7 -150°; N5-C6-N8-C9 -174°; C6-N8-C9-C10 24°; C21-N22-C23-N24 167° | 4.65 |